Computed bond dissociation enthalpy by substituent (gas phase, 298.15 K, ±3 kJ/mol)

substituent,molecule,product,bond dissociation enthalpy (kJ/mol)
mercapto,CC(=O)C(S)NC(=O)c1ccccc1,CC(=O)C(S)NC(=O)c1[c]cccc1 + [H],458.6
aminomethyl,CC(=O)C(CN)NC(=O)c1ccccc1,CC(=O)C(CN)NC(=O)c1[c]cccc1 + [H],464.3
methylthio,CSC(NC(=O)c1ccccc1)C(C)=O,CSC(NC(=O)c1[c]cccc1)C(C)=O + [H],464.6
chloro,CC(=O)C(Cl)NC(=O)c1ccccc1,CC(=O)C(Cl)NC(=O)c1[c]cccc1 + [H],465.0
dimethylamino,CC(=O)C(NC(=O)c1ccccc1)N(C)C,CC(=O)C(NC(=O)c1[c]cccc1)N(C)C + [H],465.7
carbamoyl,CC(=O)C(NC(=O)c1ccccc1)C(N)=O,CC(=O)C(NC(=O)c1[c]cccc1)C(N)=O + [H],466.1
trifluoromethyl,CC(=O)C(NC(=O)c1ccccc1)C(F)(F)F,CC(=O)C(NC(=O)c1[c]cccc1)C(F)(F)F + [H],466.3
nitro,CC(=O)C(NC(=O)c1ccccc1)[N+](=O)[O-],CC(=O)C(NC(=O)c1[c]cccc1)[N+](=O)[O-] + [H],466.4

substituent,molecule,product,bond dissociation enthalpy (kJ/mol)
fluoro,Fc1cccc(OCBr)c1,Fc1c[c]ccc1 + [O]CBr,418.3
cyano,N#Cc1cccc(OCBr)c1,N#Cc1c[c]ccc1 + [O]CBr,419.0
methoxy,COc1cccc(OCBr)c1,COc1c[c]ccc1 + [O]CBr,419.1
hydroxymethyl,OCc1cccc(OCBr)c1,OCc1c[c]ccc1 + [O]CBr,419.5
acetyl,CC(=O)c1cccc(OCBr)c1,CC(=O)c1c[c]ccc1 + [O]CBr,419.9
dimethylamino,CN(C)c1cccc(OCBr)c1,CN(C)c1c[c]ccc1 + [O]CBr,420.0
benzyl,BrCOc1cccc(Cc2ccccc2)c1,[O]CBr + [c]1cccc(Cc2ccccc2)c1,420.8
acetamido,CC(=O)Nc1cccc(OCBr)c1,CC(=O)Nc1c[c]ccc1 + [O]CBr,421.0

substituent,molecule,product,bond dissociation enthalpy (kJ/mol)
isopropenyl,C=C(C)CC(OC(C)=O)C(C)C,C=C(C)[CH]C(OC(C)=O)C(C)C + [H],372.3
phenoxy,CC(=O)OC(COc1ccccc1)C(C)C,CC(=O)OC([CH]Oc1ccccc1)C(C)C + [H],400.5
silyl,CC(=O)OC(C[SiH3])C(C)C,CC(=O)OC([CH][SiH3])C(C)C + [H],408.1
methyl,CCC(OC(C)=O)C(C)C,C[CH]C(OC(C)=O)C(C)C + [H],415.2
isopropyl,CC(=O)OC(CC(C)C)C(C)C,CC(=O)OC([CH]C(C)C)C(C)C + [H],417.2
H,CC(=O)OC(C)C(C)C,[CH2]C(OC(C)=O)C(C)C + [H],428.8